# Calculated electron affinities of radicals (isolated molecules, 298.15 K, ±3 kJ/mol)

radical: anion | electron affinity (kJ/mol)
- OB(O)C1CCCC2(F)CCCCCC2[N]C1: OB(O)C1CCCC2(F)CCCCCC2[N-]C1 | 125.7
- CC(=O)N[CH]C(=O)N(C)Cc1ccccc1: CC(=O)N[CH-]C(=O)N(C)Cc1ccccc1 | 163.8
- CC(=O)NC[N]CNC(C)=O: CC(=O)NC[N-]CNC(C)=O | 179.1
- [CH2]C(=O)NCC(=O)N(C)Cc1ccccc1: [CH2-]C(=O)NCC(=O)N(C)Cc1ccccc1 | 188.6
- [CH2]C(=O)NCNCNC(C)=O: [CH2-]C(=O)NCNCNC(C)=O | 205.9
- C=Cc1cnc(C[O])nc1: C=Cc1cnc(C[O-])nc1 | 205.9
- C#Cc1nn(C(=O)O)nc1Cc1nnn(CC([O])C2CCCC2)n1: C#Cc1nn(C(=O)O)nc1Cc1nnn(CC([O-])C2CCCC2)n1 | 274.3
- [O]B(O)C1CCCC2(F)CCCCCC2NC1: [O-]B(O)C1CCCC2(F)CCCCCC2NC1 | 289.6
- CC(=O)[N]CC(=O)N(C)Cc1ccccc1: CC(=O)[N-]CC(=O)N(C)Cc1ccccc1 | 295.4
- C#Cc1ccnc(C([NH])=O)c1: C#Cc1ccnc(C([NH-])=O)c1 | 296.0
- CC(=O)[N]CNCNC(C)=O: CC(=O)[N-]CNCNC(C)=O | 324.0
- [C]#Cc1nn(C(=O)O)nc1Cc1nnn(CC(O)C2CCCC2)n1: [C-]#Cc1nn(C(=O)O)nc1Cc1nnn(CC(O)C2CCCC2)n1 | 407.3
- C#Cc1nn(C([O])=O)nc1Cc1nnn(CC(O)C2CCCC2)n1: C#Cc1nn(C(=O)[O-])nc1Cc1nnn(CC(O)C2CCCC2)n1 | 470.0